Bond strengths of CSC(C)OS(C)(=O)=O, computed (isolated molecules, 298.15 K, ±2 kJ/mol)

bond,radicals formed,bond dissociation enthalpy (kJ/mol)
C-S,C[S] + C[CH]OS(C)(=O)=O,302
C-S,methyl radical ([CH3]) + CC([S])OS(C)(=O)=O,313
O-S,CSC(C)[O] + C[S](=O)=O,325
C-S,CSC(C)O[S](=O)=O + methyl radical ([CH3]),329
C-O,C[CH]SC + CS([O])(=O)=O,346
C-C,CS[CH]OS(C)(=O)=O + methyl radical ([CH3]),369
C-H,CS[C](C)OS(C)(=O)=O + hydrogen atom ([H]),396
C-H,[CH2]SC(C)OS(C)(=O)=O + hydrogen atom ([H]),398
C-H,[CH2]C(OS(C)(=O)=O)SC + hydrogen atom ([H]),433
C-H,[CH2]S(=O)(=O)OC(C)SC + hydrogen atom ([H]),440